# Conformers, calculated (isolated molecules, atoms numbered as in the SMILES, hydrogens last, machine-learned potential, ±0.004 eV)

## C[Si](C)(C)OB(O)[C@H]1SCCC[C@H]1C#N

conformer: shape, relative energy (eV)
- 1: C1-Si2-O5-B6 -172°; Si2-O5-B6-O7 -14°; O5-B6-O7-H25 178°; O5-B6-C8-S9 -147°; B6 on C8 equatorial; C14 on C13 axial, 0.000
- 2: C1-Si2-O5-B6 72°; Si2-O5-B6-O7 -18°; O5-B6-O7-H25 178°; O5-B6-C8-S9 -146°; B6 on C8 equatorial; C14 on C13 axial, 0.000
- 3: C1-Si2-O5-B6 60°; Si2-O5-B6-O7 4°; O5-B6-O7-H25 179°; O5-B6-C8-S9 -91°; B6 on C8 axial; C14 on C13 equatorial, 0.069
- 4: C1-Si2-O5-B6 47°; Si2-O5-B6-O7 -31°; O5-B6-O7-H25 0°; O5-B6-C8-S9 -125°; B6 on C8 equatorial; C14 on C13 axial, 0.137

## C[Si](C)(C)OB(O)[C@H]1SCCC[C@@H]1C#N

- 1: C1-Si2-O5-B6 -61°; Si2-O5-B6-O7 -1°; O5-B6-O7-H25 178°; O5-B6-C8-S9 -159°; B6 on C8 axial; C14 on C13 axial, 0.000
- 2: C1-Si2-O5-B6 48°; Si2-O5-B6-O7 15°; O5-B6-O7-H25 176°; O5-B6-C8-S9 -127°; B6 on C8 equatorial; C14 on C13 equatorial, 0.054
- 3: C1-Si2-O5-B6 5°; Si2-O5-B6-O7 -164°; O5-B6-O7-H25 1°; O5-B6-C8-S9 116°; B6 on C8 equatorial; C14 on C13 equatorial, 0.121

## C[Si](C)(C)OB(O)c1cc(OCC(F)F)ccn1

- 1: C1-Si2-O5-B6 175°; Si2-O5-B6-O7 1°; O5-B6-O7-H28 -180°; O5-B6-C8-C9 -1°; C9-C10-O11-C12 -1°; hydrogen bond O7-H···N18 2.20 Å, 0.000
- 2: C1-Si2-O5-B6 -134°; Si2-O5-B6-O7 1°; O5-B6-O7-H28 180°; O5-B6-C8-C9 1°; C9-C10-O11-C12 -1°; hydrogen bond O7-H···N18 2.18 Å, 0.037
- 3: C1-Si2-O5-B6 180°; Si2-O5-B6-O7 0°; O5-B6-O7-H28 180°; O5-B6-C8-C9 1°; C9-C10-O11-C12 1°; hydrogen bond O7-H···N18 2.21 Å, 0.039
- 4: C1-Si2-O5-B6 -125°; Si2-O5-B6-O7 -4°; O5-B6-O7-H28 180°; O5-B6-C8-C9 0°; C9-C10-O11-C12 10°; hydrogen bond O7-H···N18 2.19 Å, 0.092
- 5: C1-Si2-O5-B6 12°; Si2-O5-B6-O7 -3°; O5-B6-O7-H28 -180°; O5-B6-C8-C9 -1°; C9-C10-O11-C12 -180°; hydrogen bond O7-H···N18 2.19 Å, 0.107